# Electron affinities of radicals (computed, isolated molecules, 298.15 K, from a machine-learned potential, ±0.6 kcal/mol)

| radical | anion | electron affinity (kcal/mol) |
| --- | --- | --- |
| [CH2]C(=O)Oc1ncccc1N(C)C | [CH2-]C(=O)Oc1ncccc1N(C)C | 48.2 |